**Reaction thermochemistry (computed, gas phase, 298.15 K, ±0.02 eV)**

reaction: type; ΔH (eV); ΔG (eV)
- CC(=O)OC1C=C1S + Br = CC(=O)OC1C(S)C1Br: addition of hydrogen bromide to the C=C bond; -1.143; -0.680
- CC(=O)OC1C=C1S + ClCl = O=C(CCl)OC1C=C1S + Cl: chlorination of a saturated carbon; -1.006; -0.969
- COC(C)(O)CO = C=C(CO)OC + O: loss of water; 0.815; 0.313
- COC(C)(O)CO + ClCl = COC(C)(O)C(O)Cl + Cl: chlorination of a saturated carbon; -1.411; -1.374
- CC#CC1CC1S + C = C#CC1CC1S + CC: exchange of groups with methane; 0.298; 0.311
- CC#CC1CC1S + ClCl = CC#CC1C(S)C1Cl + Cl: chlorination of a saturated carbon; -1.140; -1.123
- N#CC=CCOO + ClCl = N#CC=CC(Cl)OO + Cl: chlorination of a saturated carbon; -1.312; -1.320
- N#CC=CCOO + C = C=CC#N + CCOO: exchange of groups with methane; 0.192; 0.062
- c1cc2c(nn1)OCC2 + ClCl = ClC1Cc2ccnnc2O1 + Cl: chlorination of a saturated carbon; -1.358; -1.329
- c1cc2c(nn1)OCC2 + ClCl = ClC1COc2nnccc21 + Cl: chlorination of a saturated carbon; -1.194; -1.174
- SN1CCC(Cl)C1 + ClCl = SN1CCC(Cl)(Cl)C1 + Cl: chlorination of a saturated carbon; -1.180; -1.134
- SN1CCC(Cl)C1 + O = OC1CCN(S)C1 + Cl: exchange of chlorine for hydroxyl; 0.154; 0.188
- CN=CCC(C)C + ClCl = CN=CCC(C)CCl + Cl: chlorination of a saturated carbon; -1.250; -1.227
- CN=CCC(C)C + C = CCC + CCC=NC: exchange of groups with methane; 0.200; 0.128
- CS(=O)(=O)CC=N + ClCl = N=CCS(=O)(=O)CCl + Cl: chlorination of a saturated carbon; -0.975; -0.950
- CS(=O)(=O)CC=N + [H][H] = CS(=O)(=O)CCN: hydrogenation of the C=N bond; -1.020; -0.628